**Computed enthalpies of homolysis (gas phase, 298.15 K, ±0.02 eV)**

**NNC1CCC(N)CC1**

bond: radicals formed | enthalpy of homolysis (eV)
N-N: amino radical ([NH2]) + [NH]C1CCC(N)CC1 | 2.832
C-N: [NH]N + NC1CC[CH]CC1 | 2.949
C-N: NNC1CC[CH]CC1 + amino radical ([NH2]) | 3.768
N-H: [NH]NC1CCC(N)CC1 + hydrogen atom ([H]) | 3.540
N-H: N[N]C1CCC(N)CC1 + hydrogen atom ([H]) | 3.459
C-H: NN[C]1CCC(N)CC1 + hydrogen atom ([H]) | 3.988
C-H: NNC1[CH]CC(N)CC1 + hydrogen atom ([H]) | 4.332
C-H: NNC1C[CH]C(N)CC1 + hydrogen atom ([H]) | 4.338
C-H: NNC1CC[C](N)CC1 + hydrogen atom ([H]) | 3.958
N-H: [NH]C1CCC(NN)CC1 + hydrogen atom ([H]) | 4.369

**CCCC#CCC(N)=O**

C-C: methyl radical ([CH3]) + [CH2]CC#CCC(N)=O | 3.937
C-C: ethyl radical ([CH2]C) + [CH2]C#CCC(N)=O | 3.396
C-C: [CH2]CC + [C]#CCC(N)=O | 5.443
C-C: [C]#CCCC + [CH2]C(N)=O | 5.285
C-C: [CH2]C#CCCC + N[C]=O | 3.327
C-N: CCCC#CC[C]=O + amino radical ([NH2]) | 4.379
C-H: [CH2]CCC#CCC(N)=O + hydrogen atom ([H]) | 4.413
C-H: C[CH]CC#CCC(N)=O + hydrogen atom ([H]) | 4.340
C-H: CC[CH]C#CCC(N)=O + hydrogen atom ([H]) | 3.869
C-H: CCCC#C[CH]C(N)=O + hydrogen atom ([H]) | 3.716
N-H: CCCC#CCC([NH])=O + hydrogen atom ([H]) | 4.953

**CC(=O)OCOCF**

C-C: methyl radical ([CH3]) + O=[C]OCOCF | 4.089
C-O: acetyl radical (C[C]=O) + [O]COCF | 4.186
C-O: CC([O])=O + [CH2]OCF | 3.923
C-O: [CH2]OC(C)=O + [O]CF | 3.757
C-O: CC(=O)OC[O] + [CH2]F | 4.007
C-F: [CH2]OCOC(C)=O + fluorine atom ([F]) | 5.051
C-H: [CH2]C(=O)OCOCF + hydrogen atom ([H]) | 4.276
C-H: CC(=O)O[CH]OCF + hydrogen atom ([H]) | 4.369
C-H: CC(=O)OCO[CH]F + hydrogen atom ([H]) | 4.381

**CSN1C=CC=CC1**

C-S: methyl radical ([CH3]) + [S]N1C=CC=CC1 | 2.450
N-S: C[S] + C1=CC[N]C=C1 | 1.814
C-H: [CH2]SN1C=CC=CC1 + hydrogen atom ([H]) | 4.101
C-H: CSN1[C]=CC=CC1 + hydrogen atom ([H]) | 4.724
C-H: CSN1C=[C]C=CC1 + hydrogen atom ([H]) | 4.999
C-H: CSN1C=C[C]=CC1 + hydrogen atom ([H]) | 4.831
C-H: CSN1C=CC=[C]C1 + hydrogen atom ([H]) | 4.804
C-H: CSN1[CH]C=CC=C1 + hydrogen atom ([H]) | 2.982